# Bonds broken and formed (computed, isolated molecules, 298.15 K, bond dissociation enthalpies in kJ/mol, from a machine-learned potential, ±2 kJ/mol)

Cc1ccc(C[SiH3])cc1 + N → Cc1ccc(N)cc1 + C[SiH3]
Broken: C-C in Cc1ccc(C[SiH3])cc1 424.3, N-H in N 448.6
Formed: C-N in Cc1ccc(N)cc1 433.8, C-H in C[SiH3] 424.6
ΔH = 872.9 - 858.4 = 14.5 kJ/mol